Calculated bond dissociation enthalpies (isolated molecules, 298.15 K, from a machine-learned potential, ±0.5 kcal/mol)

O=[N+]([O-])CN=CCCl:

bond: radicals formed; bond dissociation enthalpy (kcal/mol)
C-H: O=[N+]([O-])CN=[C]CCl + [H]; 100.3
C-C: [CH]=NC[N+](=O)[O-] + [CH2]Cl; 88.8
C-H: O=[N+]([O-])CN=C[CH]Cl + [H]; 86.9
C-H: O=[N+]([O-])[CH]N=CCCl + [H]; 86.5
C-N: [CH2][N+](=O)[O-] + [N]=CCCl; 74.2
C-Cl: [CH2]C=NC[N+](=O)[O-] + [Cl]; 71.7
C-N: O=[N+][O-] + [CH2]N=CCCl; 46.3

O=C(C=Cc1cccs1)OCC(F)(F)F:

C-F: O=C(C=Cc1cccs1)OC[C](F)F + [F]; 127.4
C-C: [CH]=CC(=O)OCC(F)(F)F + [c]1cccs1; 125.6
C-H: O=C(C=Cc1cc[c]s1)OCC(F)(F)F + [H]; 117.7
C-H: O=C(C=Cc1[c]ccs1)OCC(F)(F)F + [H]; 116.0
C-H: O=C(C=Cc1c[c]cs1)OCC(F)(F)F + [H]; 116.0
C-H: O=C([C]=Cc1cccs1)OCC(F)(F)F + [H]; 113.8
C-C: O=[C]OCC(F)(F)F + [CH]=Cc1cccs1; 109.4
C-H: O=C(C=[C]c1cccs1)OCC(F)(F)F + [H]; 105.5
C-O: O=[C]C=Cc1cccs1 + [O]CC(F)(F)F; 99.5
C-H: O=C(C=Cc1cccs1)O[CH]C(F)(F)F + [H]; 99.3
C-C: [CH2]OC(=O)C=Cc1cccs1 + F[C](F)F; 96.0
C-O: [O]C(=O)C=Cc1cccs1 + [CH2]C(F)(F)F; 88.2

CC(=O)Oc1cccc(Br)n1:

C-H: CC(=O)Oc1cc[c]c(Br)n1 + [H]; 115.4
C-H: CC(=O)Oc1[c]ccc(Br)n1 + [H]; 114.5
C-H: CC(=O)Oc1c[c]cc(Br)n1 + [H]; 113.0
C-O: CC([O])=O + Brc1ccc[c]n1; 98.7
C-H: [CH2]C(=O)Oc1cccc(Br)n1 + [H]; 98.6
C-C: [CH3] + O=[C]Oc1cccc(Br)n1; 92.8
C-O: C[C]=O + [O]c1cccc(Br)n1; 79.4
C-Br: CC(=O)Oc1ccc[c]n1 + [Br]; 77.8

c1csc(C2CC2)n1:

C-H: [c]1cnc(C2CC2)s1 + [H]; 118.6
C-C: [c]1nccs1 + [CH]1CC1; 114.7
C-H: [c]1csc(C2CC2)n1 + [H]; 114.1
C-H: [CH]1CC1c1nccs1 + [H]; 108.9
C-H: c1csc([C]2CC2)n1 + [H]; 98.7